## Computed proton affinities (gas phase, 298.15 K, ±0.5 kcal/mol)

### CC#CC(CC(=O)O)N=O

| ion formed | atom | proton affinity (kcal/mol) |
| --- | --- | --- |
| CC#CC(CC(O)=[OH+])N=O | O | 199.0 |

### CC(=O)C(Cc1ccco1)N=O

| ion formed | atom | proton affinity (kcal/mol) |
| --- | --- | --- |
| CC(=[OH+])C(Cc1ccco1)N=O | O | 202.2 |

### CC(=O)CC(CCCO)N=O

| ion formed | atom | proton affinity (kcal/mol) |
| --- | --- | --- |
| CC(=[OH+])CC(CCCO)N=O | O | 213.6 |
| CC(=O)CC(CCC[OH2+])N=O | O | 208.6 |